# Bond lengths and angles of F[C@H]1CC[C@@H](c2ccccc2)C1 (calculated, gas phase, atoms numbered as in the SMILES, hydrogens last)

bond	length (Å)
F1-C2	1.403
C2-C3	1.514
C3-C4	1.526
C4-C5	1.546
C5-C6	1.505
C6:C7	1.393
C7:C8	1.392
C8:C9	1.388
C9:C10	1.393
C10:C11	1.388
C5-C12	1.555
C12-C2	1.520
C11:C6	1.398
C2-H13	1.088
C3-H14	1.092
C3-H15	1.088
C4-H16	1.088
C4-H17	1.090
C5-H18	1.091
C7-H19	1.083
C8-H20	1.081
C9-H21	1.081
C10-H22	1.081
C11-H23	1.083
C12-H24	1.088
C12-H25	1.090

angle	value (degrees)
F1-C2-C3	108.0
F1-C2-C12	108.6
C3-C2-C12	104.7
C2-C3-C4	102.4
C3-C4-C5	104.3
C4-C5-C6	113.1
C4-C5-C12	104.6
C6-C5-C12	114.5
C5-C6-C7	120.9
C5-C6-C11	120.6
C7-C6-C11	118.6
C6-C7-C8	120.9
C7-C8-C9	120.0
C8-C9-C10	119.5